## Tautomeric equilibria (calculated, isolated molecules, 298.15 K, machine-learned potential, ±0.5 kcal/mol)

tautomer A: tautomer B | ΔH (A to B) (kcal/mol) | ΔG (A to B) (kcal/mol)
- Nc1ccc(C(=O)O)nn1: N=C1C=CC(=C(O)O)N=N1 | 37.7 | 37.7
- Nc1ccc(C(=O)O)nn1: N=C1C=CC(C(=O)O)N=N1 | 37.2 | 36.8
- Nc1ccc(C(=O)O)nn1: N=c1ccc(C(=O)O)n[nH]1 | 9.4 | 9.4